Reaction enthalpies from bond strengths (calculated, isolated molecules, 298.15 K, bond dissociation enthalpies in kcal/mol, ±0.6 kcal/mol)

C[Si](C)(C)c1cnnc(Br)n1 + ClCl → Cl + C[Si](C)(CCl)c1cnnc(Br)n1: ΔH -24.5 kcal/mol
  broken: H-C in C[Si](C)(C)c1cnnc(Br)n1 101.3, Cl-Cl in ClCl 57.8
  formed: H-Cl in Cl 103.0, C-Cl in C[Si](C)(CCl)c1cnnc(Br)n1 80.6